A distorted molecule, calculated positions (Å) and forces (eV/Å, ±0.009). Atoms in the order of the SMILES, hydrogens last

CSCC[C@H](Cl)CC(C)=O:

Energy above the relaxed shape: 4.499 eV

atom	x (Å)	y (Å)	z (Å)	Fx (eV/Å)	Fy (eV/Å)	Fz (eV/Å)
C1	-0.574	1.066	-2.774	5.080	-6.220	3.437
S2	-1.424	-0.512	-2.562	-0.306	-0.274	-0.665
C3	-2.307	-0.143	-1.059	0.178	-3.049	0.895
C4	-1.294	-0.030	0.129	-1.412	3.528	-3.922
C5	-0.332	-1.040	0.260	-1.678	-2.426	8.617
Cl6	-1.168	-2.687	0.762	0.260	0.914	-0.731
C7	0.606	-0.756	1.533	5.878	-7.467	-12.982
C8	1.658	0.062	0.920	2.277	3.788	6.490
C9	2.640	0.642	2.049	-1.115	-2.562	1.119
O10	1.761	0.687	-0.074	-0.871	-0.263	-3.711
H11	-1.239	1.720	-2.761	-5.504	6.179	0.960
H12	-0.282	1.028	-3.730	1.863	-0.164	-3.442
H13	0.278	1.089	-2.022	-1.092	0.627	-1.195
H14	-2.982	0.684	-1.198	-0.039	0.426	0.283
H15	-2.917	-1.100	-0.853	0.639	1.492	-0.414
H16	-0.719	0.912	-0.155	-0.724	-0.746	1.301
H17	-1.866	-0.058	0.961	-1.660	1.113	2.968
H18	0.102	-1.194	-0.566	3.948	-1.753	-5.898
H19	1.304	-1.806	1.672	-2.221	2.534	0.089
H20	0.175	-0.518	2.296	-4.563	3.040	8.632
H21	3.298	1.300	1.567	1.305	0.539	-0.474
H22	3.090	-0.175	2.683	0.069	0.861	-0.890
H23	2.079	1.224	2.796	-0.315	-0.119	-0.467